## Calculated bond dissociation enthalpy by substituent (isolated molecules, 298.15 K, from a machine-learned potential, ±0.5 kcal/mol)

{"substituent": "isopropenyl", "molecule": "C=C(C)C(=O)CCC(=O)C(=O)O", "product": "C=C(C)C(=O)C[CH]C(=O)C(=O)O + [H]", "bond_dissociation_enthalpy_kcal_per_mol": 91.4}
{"substituent": "carboxy", "molecule": "O=C(O)C(=O)CCC(=O)C(=O)O", "product": "O=C(O)C(=O)[CH]CC(=O)C(=O)O + [H]", "bond_dissociation_enthalpy_kcal_per_mol": 91.8}
{"substituent": "4-chlorophenyl", "molecule": "O=C(O)C(=O)CCC(=O)c1ccc(Cl)cc1", "product": "O=C(O)C(=O)[CH]CC(=O)c1ccc(Cl)cc1 + [H]", "bond_dissociation_enthalpy_kcal_per_mol": 91.9}
{"substituent": "hydroxy", "molecule": "O=C(O)CCC(=O)C(=O)O", "product": "O=C(O)C[CH]C(=O)C(=O)O + [H]", "bond_dissociation_enthalpy_kcal_per_mol": 92.1}
{"substituent": "H", "molecule": "O=CCCC(=O)C(=O)O", "product": "O=CC[CH]C(=O)C(=O)O + [H]", "bond_dissociation_enthalpy_kcal_per_mol": 92.4}
{"substituent": "methyl", "molecule": "CC(=O)CCC(=O)C(=O)O", "product": "CC(=O)C[CH]C(=O)C(=O)O + [H]", "bond_dissociation_enthalpy_kcal_per_mol": 92.4}
{"substituent": "formyl", "molecule": "O=CC(=O)CCC(=O)C(=O)O", "product": "O=CC(=O)C[CH]C(=O)C(=O)O + [H]", "bond_dissociation_enthalpy_kcal_per_mol": 92.5}
{"substituent": "methylsulfonyl", "molecule": "CS(=O)(=O)C(=O)CCC(=O)C(=O)O", "product": "CS(=O)(=O)C(=O)C[CH]C(=O)C(=O)O + [H]", "bond_dissociation_enthalpy_kcal_per_mol": 92.8}
{"substituent": "acetoxy", "molecule": "CC(=O)OC(=O)CCC(=O)C(=O)O", "product": "CC(=O)OC(=O)C[CH]C(=O)C(=O)O + [H]", "bond_dissociation_enthalpy_kcal_per_mol": 93.1}

{"substituent": "aminomethyl", "molecule": "NCCC(F)CO", "product": "NCCC(F)[CH]O + [H]", "bond_dissociation_enthalpy_kcal_per_mol": 91.4}
{"substituent": "hydroxy", "molecule": "OCC(F)CO", "product": "O[CH]C(F)CO + [H]", "bond_dissociation_enthalpy_kcal_per_mol": 92.1}
{"substituent": "methoxy", "molecule": "COCC(F)CO", "product": "COCC(F)[CH]O + [H]", "bond_dissociation_enthalpy_kcal_per_mol": 93.1}
{"substituent": "dihydroxyboryl", "molecule": "OCC(F)CB(O)O", "product": "O[CH]C(F)CB(O)O + [H]", "bond_dissociation_enthalpy_kcal_per_mol": 95.2}
{"substituent": "tert-butyl", "molecule": "CC(C)(C)CC(F)CO", "product": "CC(C)(C)CC(F)[CH]O + [H]", "bond_dissociation_enthalpy_kcal_per_mol": 95.3}
{"substituent": "methoxycarbonyl", "molecule": "COC(=O)CC(F)CO", "product": "COC(=O)CC(F)[CH]O + [H]", "bond_dissociation_enthalpy_kcal_per_mol": 95.8}
{"substituent": "H", "molecule": "CC(F)CO", "product": "CC(F)[CH]O + [H]", "bond_dissociation_enthalpy_kcal_per_mol": 96.3}
{"substituent": "trifluoromethyl", "molecule": "OCC(F)CC(F)(F)F", "product": "O[CH]C(F)CC(F)(F)F + [H]", "bond_dissociation_enthalpy_kcal_per_mol": 96.4}

{"substituent": "amino", "molecule": "Nc1cc(Cl)n[nH]1", "product": "NC1=CC(Cl)=N[N]1 + [H]", "bond_dissociation_enthalpy_kcal_per_mol": 89.7}
{"substituent": "hydroxy", "molecule": "Oc1cc(Cl)n[nH]1", "product": "OC1=CC(Cl)=N[N]1 + [H]", "bond_dissociation_enthalpy_kcal_per_mol": 93.8}
{"substituent": "methoxy", "molecule": "COc1cc(Cl)n[nH]1", "product": "COC1=CC(Cl)=N[N]1 + [H]", "bond_dissociation_enthalpy_kcal_per_mol": 94.7}
{"substituent": "methylthio", "molecule": "CSc1cc(Cl)n[nH]1", "product": "CSC1=CC(Cl)=N[N]1 + [H]", "bond_dissociation_enthalpy_kcal_per_mol": 95.6}
{"substituent": "fluoro", "molecule": "Fc1cc(Cl)n[nH]1", "product": "FC1=CC(Cl)=N[N]1 + [H]", "bond_dissociation_enthalpy_kcal_per_mol": 99.8}
{"substituent": "acetoxy", "molecule": "CC(=O)Oc1cc(Cl)n[nH]1", "product": "CC(=O)OC1=CC(Cl)=N[N]1 + [H]", "bond_dissociation_enthalpy_kcal_per_mol": 99.9}
{"substituent": "isopropyl", "molecule": "CC(C)c1cc(Cl)n[nH]1", "product": "CC(C)C1=CC(Cl)=N[N]1 + [H]", "bond_dissociation_enthalpy_kcal_per_mol": 102.2}
{"substituent": "methyl", "molecule": "Cc1cc(Cl)n[nH]1", "product": "CC1=CC(Cl)=N[N]1 + [H]", "bond_dissociation_enthalpy_kcal_per_mol": 102.3}
{"substituent": "ethynyl", "molecule": "C#Cc1cc(Cl)n[nH]1", "product": "C#CC1=CC(Cl)=N[N]1 + [H]", "bond_dissociation_enthalpy_kcal_per_mol": 102.5}
{"substituent": "hydroxymethyl", "molecule": "OCc1cc(Cl)n[nH]1", "product": "OCC1=CC(Cl)=N[N]1 + [H]", "bond_dissociation_enthalpy_kcal_per_mol": 103.7}
{"substituent": "H", "molecule": "Clc1cc[nH]n1", "product": "ClC1=N[N]C=C1 + [H]", "bond_dissociation_enthalpy_kcal_per_mol": 105.3}
{"substituent": "difluoromethyl", "molecule": "FC(F)c1cc(Cl)n[nH]1", "product": "FC(F)C1=CC(Cl)=N[N]1 + [H]", "bond_dissociation_enthalpy_kcal_per_mol": 106.7}
{"substituent": "acetyl", "molecule": "CC(=O)c1cc(Cl)n[nH]1", "product": "CC(=O)C1=CC(Cl)=N[N]1 + [H]", "bond_dissociation_enthalpy_kcal_per_mol": 107.0}
{"substituent": "formyl", "molecule": "O=Cc1cc(Cl)n[nH]1", "product": "O=CC1=CC(Cl)=N[N]1 + [H]", "bond_dissociation_enthalpy_kcal_per_mol": 107.1}